# Computed conformers (isolated molecules, atoms numbered as in the SMILES, hydrogens last, machine-learned potential, ±0.1 kcal/mol)

## C#CC[C@H]1C=C[C@H](C#C)C=C1

conformer,shape,energy above the lowest (kcal/mol)
1,C2-C3-C4-C5 62°,0.00
2,C2-C3-C4-C5 -63°,0.44

## O=C(CS)C(=O)CCCO

conformer,shape,energy above the lowest (kcal/mol)
1,O1-C2-C3-S4 38°; C2-C3-S4-H13 -45°; O1-C2-C5-O6 153°; C2-C5-C7-C8 -84°; C5-C7-C8-C9 57°,0.00
2,O1-C2-C3-S4 47°; C2-C3-S4-H13 -51°; O1-C2-C5-O6 146°; C2-C5-C7-C8 -51°; C5-C7-C8-C9 -54°,0.94
3,O1-C2-C3-S4 99°; C2-C3-S4-H13 74°; O1-C2-C5-O6 -169°; C2-C5-C7-C8 61°; C5-C7-C8-C9 46°,1.97
4,O1-C2-C3-S4 110°; C2-C3-S4-H13 78°; O1-C2-C5-O6 165°; C2-C5-C7-C8 -177°; C5-C7-C8-C9 73°,2.39
5,O1-C2-C3-S4 106°; C2-C3-S4-H13 77°; O1-C2-C5-O6 173°; C2-C5-C7-C8 -180°; C5-C7-C8-C9 -177°,2.52

## ClC/C=C/OC[C@@H]1CO1

conformer,shape,energy above the lowest (kcal/mol)
1,Cl1-C2-C3-C4 115°; C3-C4-O5-C6 1°; C4-O5-C6-C7 180°; O5-C6-C7-C8 153°,0.00
2,Cl1-C2-C3-C4 112°; C3-C4-O5-C6 5°; C4-O5-C6-C7 -78°; O5-C6-C7-C8 170°,0.30
3,Cl1-C2-C3-C4 -111°; C3-C4-O5-C6 4°; C4-O5-C6-C7 -75°; O5-C6-C7-C8 173°,0.63
4,Cl1-C2-C3-C4 -112°; C3-C4-O5-C6 0°; C4-O5-C6-C7 -80°; O5-C6-C7-C8 -93°,1.11
5,Cl1-C2-C3-C4 112°; C3-C4-O5-C6 2°; C4-O5-C6-C7 77°; O5-C6-C7-C8 -119°,1.23

## ClC/C=C\OC[C@@H]1CO1

conformer,shape,energy above the lowest (kcal/mol)
1,Cl1-C2-C3-C4 98°; C3-C4-O5-C6 -166°; C4-O5-C6-C7 79°; O5-C6-C7-C8 14°,0.00
2,Cl1-C2-C3-C4 -110°; C3-C4-O5-C6 176°; C4-O5-C6-C7 -69°; O5-C6-C7-C8 155°,0.55
3,Cl1-C2-C3-C4 114°; C3-C4-O5-C6 -175°; C4-O5-C6-C7 -73°; O5-C6-C7-C8 153°,0.60
4,Cl1-C2-C3-C4 -109°; C3-C4-O5-C6 -179°; C4-O5-C6-C7 82°; O5-C6-C7-C8 17°,0.74
5,Cl1-C2-C3-C4 116°; C3-C4-O5-C6 -152°; C4-O5-C6-C7 80°; O5-C6-C7-C8 -94°,1.33

## CC(=O)NC/C=N\CNC(C)=O

conformer,shape,energy above the lowest (kcal/mol)
1,C1-C2-N4-C5 -175°; C2-N4-C5-C6 98°; N4-C5-C6-N7 97°; C6-N7-C8-N9 -120°; N7-C8-N9-C10 83°; hydrogen bond N4-H···O12 1.99 Å,0.00
2,C1-C2-N4-C5 -179°; C2-N4-C5-C6 78°; N4-C5-C6-N7 160°; C6-N7-C8-N9 -117°; N7-C8-N9-C10 83°,2.57

## N#C[C@@H]1CCC(=O)[C@@H](S)C1

conformer,shape,energy above the lowest (kcal/mol)
1,C6-C8-S9-H17 5°,0.00
2,C6-C8-S9-H17 -59°,0.52
3,C6-C8-S9-H17 -176°,0.91
4,C6-C8-S9-H17 -168°,2.09
5,C6-C8-S9-H17 -52°,3.67